# Conformers (calculated, gas phase, atoms numbered as in the SMILES, hydrogens last, ±0.1 kcal/mol)

## CC(C)(C)[C@H]1[C@@H]2NCNC[C@@H]2N1COc1ccccc1

conformer	shape	energy above the lowest (kcal/mol)
1	C1-C2-C5-C6 179°; C11-N12-C13-O14 151°; N12-C13-O14-C15 -67°; C13-O14-C15-C16 -3°	0.00
2	C1-C2-C5-C6 70°; C11-N12-C13-O14 57°; N12-C13-O14-C15 -178°; C13-O14-C15-C16 175°	2.42
3	C1-C2-C5-C6 178°; C11-N12-C13-O14 148°; N12-C13-O14-C15 -65°; C13-O14-C15-C16 -7°	3.44
4	C1-C2-C5-C6 -57°; C11-N12-C13-O14 142°; N12-C13-O14-C15 172°; C13-O14-C15-C16 -62°	3.85
5	C1-C2-C5-C6 63°; C11-N12-C13-O14 -71°; N12-C13-O14-C15 -179°; C13-O14-C15-C16 177°	4.24

## CC(C)(C)[C@H]1C[C@](Br)([C@H](O)[C@@]23CSCCC[C@@H]2CCO3)NO1

conformer	shape	energy above the lowest (kcal/mol)
1	C1-C2-C5-C6 -61°; C6-C7-C9-O10 53°; C7-C9-O10-H36 55°; C7-C9-C11-C12 59°; hydrogen bond N21-H···O20 1.95 Å	0.00
2	C1-C2-C5-C6 179°; C6-C7-C9-O10 -38°; C7-C9-O10-H36 -95°; C7-C9-C11-C12 -172°; hydrogen bond O10-H···O20 1.94 Å; hydrogen bond N21-H···O20 2.19 Å	3.36
3	C1-C2-C5-C6 180°; C6-C7-C9-O10 53°; C7-C9-O10-H36 -86°; C7-C9-C11-C12 55°; hydrogen bond N21-H···O20 1.98 Å	3.43
4	C1-C2-C5-C6 -59°; C6-C7-C9-O10 48°; C7-C9-O10-H36 57°; C7-C9-C11-C12 148°; hydrogen bond N21-H···O20 2.21 Å	4.28
5	C1-C2-C5-C6 61°; C6-C7-C9-O10 50°; C7-C9-O10-H36 64°; C7-C9-C11-C12 167°	4.41

## CC(C)(C)[C@H]1C[C@](Br)([C@@H](O)[C@]23CSCCC[C@H]2CCO3)NO1

conformer	shape	energy above the lowest (kcal/mol)
1	C1-C2-C5-C6 -179°; C6-C7-C9-O10 -174°; C7-C9-O10-H36 -63°; C7-C9-C11-C12 -57°	0.00
2	C1-C2-C5-C6 61°; C6-C7-C9-O10 62°; C7-C9-O10-H36 84°; C7-C9-C11-C12 -60°; hydrogen bond N21-H···O20 1.99 Å	1.75
3	C1-C2-C5-C6 62°; C6-C7-C9-O10 -62°; C7-C9-O10-H36 92°; C7-C9-C11-C12 175°; hydrogen bond O10-H···O20 2.00 Å; hydrogen bond N21-H···O10 2.10 Å	2.00
4	C1-C2-C5-C6 62°; C6-C7-C9-O10 -64°; C7-C9-O10-H36 -41°; C7-C9-C11-C12 59°	2.69
5	C1-C2-C5-C6 -61°; C6-C7-C9-O10 72°; C7-C9-O10-H36 71°; C7-C9-C11-C12 -51°; hydrogen bond N21-H···O20 2.03 Å	3.16

## CC(C)(C)[C@H]1C[C@@](Br)([C@H](O)[C@@]23CSCCC[C@H]2CCO3)NO1

conformer	shape	energy above the lowest (kcal/mol)
1	C1-C2-C5-C6 -61°; C6-C7-C9-O10 -53°; C7-C9-O10-H36 -88°; C7-C9-C11-C12 76°	0.00
2	C1-C2-C5-C6 179°; C6-C7-C9-O10 180°; C7-C9-O10-H36 59°; C7-C9-C11-C12 48°	3.06
3	C1-C2-C5-C6 179°; C6-C7-C9-O10 -61°; C7-C9-O10-H36 -76°; C7-C9-C11-C12 62°; hydrogen bond N21-H···O20 1.93 Å	5.30
4	C1-C2-C5-C6 178°; C6-C7-C9-O10 -57°; C7-C9-O10-H36 -81°; C7-C9-C11-C12 -173°; hydrogen bond O10-H···O20 2.20 Å	6.08
5	C1-C2-C5-C6 -62°; C6-C7-C9-O10 64°; C7-C9-O10-H36 39°; C7-C9-C11-C12 161°	6.70

## CC(C)(C)[C@H]1C[C@@](Br)(/C=C/Cl)C[C@H]1Cl

conformer	shape	energy above the lowest (kcal/mol)
1	C1-C2-C5-C6 -42°; C6-C7-C9-C10 -6°	0.00
2	C1-C2-C5-C6 -42°; C6-C7-C9-C10 -118°	0.09
3	C1-C2-C5-C6 77°; C6-C7-C9-C10 116°	0.47

## CC(C)(C)[C@H]1C[C@@](Br)(/C=C/Cl)C[C@@H]1Cl

conformer	shape	energy above the lowest (kcal/mol)
1	C1-C2-C5-C6 -60°; C6-C7-C9-C10 -8°	0.00
2	C1-C2-C5-C6 -60°; C6-C7-C9-C10 129°	0.05
3	C1-C2-C5-C6 179°; C6-C7-C9-C10 -122°	0.43
4	C1-C2-C5-C6 -57°; C6-C7-C9-C10 126°	0.47